## Electron affinities of radicals, calculated (isolated molecules, 298.15 K, ±3 kJ/mol)

| radical | anion | electron affinity (kJ/mol) |
| --- | --- | --- |
| [NH]NC=CN1CSC(CCO)(NC(=O)n2cnnn2)C1 | [NH-]NC=CN1CSC(CCO)(NC(=O)n2cnnn2)C1 | 66 |
| N[N]C=CN1CSC(CCO)(NC(=O)n2cnnn2)C1 | N[N-]C=CN1CSC(CCO)(NC(=O)n2cnnn2)C1 | 165 |
| NNC=CN1CSC(CCO)([N]C(=O)n2cnnn2)C1 | NNC=CN1CSC(CCO)([N-]C(=O)n2cnnn2)C1 | 359 |